Computed proton affinities (gas phase, 298.15 K, ±0.4 kcal/mol):

C=CC(OC#N)B(O)O:

ion formed,atom,proton affinity (kcal/mol)
C=CC(OC#N)B(O)[OH2+],O,178.2

C=CC1COOO1:

ion formed,atom,proton affinity (kcal/mol)
C=CC1CO[OH+]O1,O,168.1

C=CNC(O)C=C:

ion formed,atom,proton affinity (kcal/mol)
C=C[NH2+]C(O)C=C,N,213.6